Enthalpies of isomers (calculated, isolated molecules, 298.15 K):

**C6H7NO2S (±0.5 kcal/mol)**

| isomer | relative enthalpy (kcal/mol) |
| --- | --- |
| CSc1cc(C(C)=O)on1 | 44.3 |
| CCOc1nc(C=O)cs1 | 21.5 |
| COC(=O)Sc1ccc[nH]1 | 12.5 |
| COC(=O)Nc1ccsc1 | 2.9 |
| N#C[C@@H]1CSC[C@H]1C(=O)O | 0.8 |
| N#C[C@@H]1CS[C@@H](C(=O)O)C1 | 0.0 |

**C6H10N4O2S (±0.6 kcal/mol)**

| isomer | relative enthalpy (kcal/mol) |
| --- | --- |
| CC(C)Sc1ncnn1C[N+](=O)[O-] | 51.9 |
| O[C@@H](c1nnns1)[C@H]1CCNCO1 | 22.2 |
| CCCS(=O)(=O)c1ncc(N)nn1 | 18.1 |
| CS(=O)(=O)Cc1nccnc1NN | 8.0 |
| COC(=O)N(CS)Nc1c[nH]cn1 | 0.4 |
| CN(C)c1cnc(S(N)(=O)=O)cn1 | 0.0 |

**C13H20N4S (±0.3 kcal/mol)**

| isomer | relative enthalpy (kcal/mol) |
| --- | --- |
| c1ccc(NC[C@@H]2NC[C@H]3CCSC[C@H]3N2)nc1 | 8.2 |
| c1ccc(NC[C@@H]2NC[C@@H]3CCSC[C@H]3N2)nc1 | 4.4 |
| c1ccc(NC[C@@H]2NC[C@H]3CCSC[C@@H]3N2)nc1 | 0.0 |
| c1ccc(NC[C@@H]2NC[C@@H]3CCSC[C@@H]3N2)nc1 | 0.0 |

**C12H18BrOP (±0.7 kcal/mol)**

| isomer | relative enthalpy (kcal/mol) |
| --- | --- |
| COc1ccc([C@@H](Br)CCP(C)C)cc1 | 1.1 |
| COc1ccc(CC[C@@H](Br)P(C)C)cc1 | 0.0 |

**C6H6F4 (±0.2 kcal/mol)**

| isomer | relative enthalpy (kcal/mol) |
| --- | --- |
| FC/C=C\C=C/C(F)(F)F | 5.4 |
| FC/C=C/C=C\C(F)(F)F | 3.0 |
| FC/C=C\C=C\C(F)(F)F | 2.2 |
| FC/C=C/C=C/C(F)(F)F | 0.0 |

**C6H14N2 (±0.18 kcal/mol)**

| isomer | relative enthalpy (kcal/mol) |
| --- | --- |
| CCN(C)/C=C\CN | 5.0 |
| CCN(C)/C=C/CN | 0.0 |

**C13H23N7O3 (±0.3 kcal/mol)**

| isomer | relative enthalpy (kcal/mol) |
| --- | --- |
| COC(=O)N(C)[C@@]1([C@@H](C)n2c(N)nnc2C(N)=O)CCCNC1 | 1.8 |
| COC(=O)N(C)[C@@]1([C@H](C)n2c(N)nnc2C(N)=O)CCCNC1 | 0.0 |

**C6H7BO3S (±0.5 kcal/mol)**

| isomer | relative enthalpy (kcal/mol) |
| --- | --- |
| OB(O)c1ccc(S)c(O)c1 | 0.8 |
| CC(=O)c1ccc(B(O)O)s1 | 0.0 |